Calculated positions (bohr) and forces (hartree/bohr, ±0.00018), distorted molecules. Atoms in the order of the SMILES, hydrogens last

N[C@@H]1C(=O)OC[C@@H]1c1ccco1

Energy above the relaxed shape: 0.0356 hartree

21
positions, forces
N -2.735 -3.204 -0.374 0.0004 0.0000 0.0000
C -0.255 -2.848 -1.441 -0.0001 -0.0001 -0.0003
C 1.975 -3.755 0.149 -0.0034 -0.0020 -0.0007
O 2.004 -5.477 1.610 0.0008 0.0006 0.0000
O 4.025 -2.318 -0.364 0.0013 0.0071 -0.0070
C 3.365 -0.327 -2.089 0.0223 -0.0234 -0.0595
C 0.472 -0.101 -2.015 0.0011 -0.0029 -0.0051
C -0.428 1.691 -0.053 0.0015 0.0006 0.0005
C -1.914 3.778 -0.115 0.0002 0.0001 -0.0001
C -2.086 4.670 2.437 -0.0003 0.0001 -0.0002
C -0.699 3.053 3.849 0.0001 0.0002 0.0004
O 0.331 1.216 2.368 0.0001 -0.0003 0.0000
H -2.972 -5.057 0.039 -0.0001 0.0001 -0.0001
H -2.861 -2.267 1.291 -0.0001 -0.0001 0.0003
H -0.142 -3.916 -3.208 0.0003 0.0002 -0.0001
H 4.322 1.377 -1.463 0.0032 -0.0019 -0.0056
H 4.226 -0.999 -4.534 -0.0273 0.0221 0.0769
H -0.273 0.522 -3.826 0.0000 -0.0001 0.0007
H -2.787 4.575 -1.768 0.0000 -0.0001 -0.0001
H -3.104 6.292 3.117 0.0000 -0.0002 -0.0001
H -0.263 2.939 5.828 0.0000 0.0000 0.0000

C=C[C@@H](S/C=C/CC(=O)O)C1CC1

Energy above the relaxed shape: 0.3011 hartree

27
positions, forces
C 3.582 -2.069 -1.071 -0.0404 0.0494 0.0283
C 2.606 -2.241 1.225 0.0169 -0.0732 0.0587
C 0.947 -0.366 2.700 0.0003 -0.0043 -0.1997
S -2.049 -1.507 2.542 -0.0972 -0.0494 -0.0048
C -2.923 -2.189 -0.983 0.0199 -0.0420 0.0873
C -3.774 -0.193 -2.204 0.0251 0.0455 0.0137
C -3.777 -0.153 -4.972 -0.1713 -0.1043 0.0483
C -2.094 1.325 -6.236 -0.2368 -0.1027 -0.1652
O -0.366 2.171 -5.635 0.2829 0.1439 0.0951
O -3.083 1.426 -8.778 0.1126 0.0475 -0.0144
C 1.658 0.121 5.072 0.0940 -0.2034 0.0670
C 3.871 1.999 5.478 -0.0327 -0.0375 0.0341
C 1.177 2.184 6.203 -0.1091 0.2416 0.1131
H 4.796 -3.255 -1.956 0.0292 -0.0399 -0.0212
H 3.010 -0.369 -1.978 0.0045 0.0132 -0.0169
H 2.962 -4.357 2.439 -0.0104 0.0677 -0.0324
H 0.483 1.373 1.351 0.0357 -0.0184 0.0302
H -2.857 -4.424 -1.072 0.0015 0.0566 -0.0206
H -3.940 1.711 -1.155 0.0052 -0.0343 -0.0153
H -3.915 -2.292 -5.359 0.0197 0.0323 -0.0145
H -5.941 0.244 -5.549 0.0488 0.0038 0.0038
H -1.247 2.264 -9.526 -0.0839 -0.0320 0.0141
H 1.783 -2.023 6.445 -0.0040 0.0660 -0.0428
H 5.007 1.502 7.104 0.0135 0.0083 -0.0152
H 4.166 2.919 3.798 0.0311 0.0211 -0.0289
H -0.175 3.807 5.106 0.0393 -0.0461 0.0287
H 0.733 2.405 8.294 0.0057 -0.0096 -0.0303

C[S@@](=O)C[C@H](C#N)c1ccc(Cl)cc1

Energy above the relaxed shape: 0.0698 hartree

24
positions, forces
C -0.728 3.559 -2.968 -0.1302 -0.0003 0.0323
S -1.081 5.091 0.138 -0.0284 0.0104 -0.0201
O -3.508 4.198 1.308 0.0143 0.0024 -0.0066
C 1.379 3.559 1.775 0.0167 0.0178 0.0037
C 0.491 1.236 2.891 0.0598 -0.0965 0.0214
C 2.432 0.172 4.818 0.0169 0.0216 0.0074
N 4.051 -0.324 6.255 -0.0279 0.0036 -0.0235
C 0.146 -1.001 1.162 -0.0709 -0.0178 -0.0383
C 2.009 -2.176 -0.089 0.0785 0.0005 -0.0030
C 1.660 -4.024 -1.972 0.0541 -0.0290 -0.0219
C -0.707 -4.867 -2.447 0.0042 -0.0047 -0.0112
Cl -1.134 -7.096 -4.774 -0.0053 -0.0032 -0.0002
C -2.718 -3.815 -1.156 -0.0280 -0.0330 -0.0424
C -2.393 -1.926 0.400 0.0680 0.0651 0.0720
H -2.374 4.418 -4.148 0.0302 -0.0133 0.0208
H 0.894 4.071 -3.669 0.0925 0.0233 -0.0408
H -1.105 1.564 -2.785 0.0057 -0.0051 -0.0012
H 2.935 3.135 0.533 0.0087 0.0073 -0.0044
H 1.918 4.787 3.329 0.0054 0.0069 -0.0042
H -1.078 1.330 3.970 -0.0579 0.0173 0.0305
H 4.018 -1.637 0.454 -0.0240 -0.0086 -0.0122
H 3.301 -5.085 -3.159 -0.0366 0.0353 0.0369
H -4.586 -4.329 -1.693 -0.0120 -0.0084 0.0001
H -3.778 -0.986 1.442 -0.0337 0.0086 0.0050